Relaxed molecules, calculated positions (Å). Atoms in no particular order

Positions:
H1 1.207 2.438 0.146
H2 -0.141 -1.809 2.023
H3 -1.991 1.939 -0.470
H4 -0.091 -1.733 -1.530
H5 -2.128 0.423 0.424
C6 0.800 -0.417 0.558
C7 -1.449 1.231 0.154
C8 1.067 2.000 -0.845
P9 -0.037 0.540 -0.782
H10 0.641 2.753 -1.508
O11 -0.298 -2.624 -1.210
C12 0.043 -1.650 0.970
H13 1.788 -0.686 0.172
H14 2.037 1.710 -1.247
C15 -0.402 -2.602 0.143
H16 -0.893 -3.488 0.519
H17 -1.115 1.736 1.062
H18 0.959 0.235 1.420

Bonds of each atom but hydrogen, with their lengths:
C6: P9 1.847, C12 1.504, H13 1.094, H18 1.092
C7: H3 1.088, H5 1.089, P9 1.830, H17 1.091
C8: H1 1.092, P9 1.831, H10 1.090, H14 1.089
P9: C6 1.847, C7 1.830, C8 1.831
O11: H4 0.969, C15 1.357
C12: H2 1.081, C6 1.504, C15 1.337
C15: O11 1.357, C12 1.337, H16 1.080

Double bond: C12=C15

SMILES: CP(C)C/C=C\O

Atoms in the order of the SMILES: C8, P9, C7, C6, C12, C15, O11


Positions:
H1 0.429 -1.426 -1.986
H2 0.615 2.371 0.324
C3 0.834 -1.254 0.108
F4 -1.193 -1.959 -0.914
C5 0.200 -1.949 -1.057
H6 3.094 -0.349 -0.267
H7 0.510 -2.991 -1.133
C8 0.917 0.247 0.133
C9 2.034 -0.366 -0.098
H10 -1.230 0.338 1.750
C11 -1.321 1.402 -0.181
H12 -1.702 2.333 -0.574
H13 -1.637 0.508 -0.696
C14 -1.079 1.302 1.287
H15 0.725 -1.786 1.052
H16 -1.296 2.157 1.908
C17 0.098 1.423 0.345

Bonds of each atom but hydrogen, with their lengths:
C3: C5 1.497, C8 1.504, C9 1.507, H15 1.089
F4: C5 1.400
C5: H1 1.090, C3 1.497, F4 1.400, H7 1.090
C8: C3 1.504, C9 1.295, C17 1.449
C9: C3 1.507, H6 1.074, C8 1.295
C11: H12 1.080, H13 1.079, C14 1.491, C17 1.513
C14: H10 1.080, C11 1.491, H16 1.079, C17 1.512
C17: H2 1.080, C8 1.449, C11 1.513, C14 1.512

Double bond: C8=C9

SMILES: FC[C@H]1C=C1C1CC1

Atoms in the order of the SMILES: F4, C5, C3, C9, C8, C17, C14, C11